**Computed deprotonation enthalpies (isolated molecules, 298.15 K, ±2 kJ/mol)**

CSCOc1cccc(NC(C)=O)c1:

| ion formed | atom | deprotonation enthalpy (kJ/mol) |
| --- | --- | --- |
| CSCOc1cccc([N-]C(C)=O)c1 | N | 1446.7 |
| [CH2-]C(=O)Nc1cccc(OCSC)c1 | C | 1530.1 |

CSCOc1cccc(O)c1:

| ion formed | atom | deprotonation enthalpy (kJ/mol) |
| --- | --- | --- |
| CSCOc1cccc([O-])c1 | O | 1446.7 |